Calculated geometry and vibrations of CC(=O)N1CCO[C@@H](C#N)C1, C7H10N2O2 (gas phase, Å, at the energy minimum)

Vibrational wavenumbers, cm⁻¹: 39, 86, 110, 155, 194, 212, 295, 328, 370, 388, 431, 467, 548, 577, 596, 601, 709, 742, 837, 874, 934, 972, 1008, 1017, 1051, 1060, 1100, 1136, 1165, 1247, 1268, 1279, 1314, 1327, 1361, 1379, 1396, 1405, 1416, 1470, 1481, 1486, 1498, 1507, 1509, 1736, 2285, 3030, 3040, 3044, 3050, 3096, 3124, 3135, 3149, 3156, 3175
Zero-point energy: 4.672 eV
Entropy at 298.15 K (vibrations below 60 cm^-1 counted as 60): 416.2 J/(mol K)
Rotational constants (GHz): 1.576, 1.037, 0.813

21
CC(=O)N1CCO[C@@H](C#N)C1
C -2.131 -0.333 -1.417
C -1.456 -0.910 -0.197
O -1.662 -2.054 0.168
N -0.607 -0.085 0.500
C 0.167 -0.615 1.609
C 1.634 -0.618 1.233
O 2.063 0.690 0.841
C 1.320 1.200 -0.239
C 1.550 0.413 -1.474
N 1.679 -0.207 -2.441
C -0.177 1.226 0.079
H -2.823 -1.081 -1.787
H -2.678 0.579 -1.180
H -1.401 -0.109 -2.194
H 0.010 0.016 2.487
H -0.185 -1.621 1.815
H 2.262 -0.886 2.078
H 1.810 -1.322 0.415
H 1.684 2.212 -0.409
H -0.321 1.938 0.896
H -0.740 1.567 -0.784